# Isomers, computed (gas phase, 298.15 K)

## C14H24N4O (±0.3 kcal/mol)

| isomer | ΔH relative to the lowest isomer listed (kcal/mol) |
| --- | --- |
| CC(C)(C)c1nc(/C=C/C2CCNCC2)c(NO)[nH]1 | 1.3 |
| CC(C)(C)c1nc(/C=C\C2CCNCC2)c(NO)[nH]1 | 0.0 |

## C15H26N2O2S (±0.3 kcal/mol)

| isomer | ΔH relative to the lowest isomer listed (kcal/mol) |
| --- | --- |
| C[C@@H]1CNC[C@@H]2[C@H](S)[C@@H]3CCCCCC[C@@]3([N+](=O)[O-])[C@@H]21 | 7.5 |
| C[C@@H]1CNC[C@@H]2[C@H](S)[C@@H]3CCCCCC[C@]3([N+](=O)[O-])[C@@H]21 | 7.5 |
| C[C@@H]1CNC[C@@H]2[C@@H](S)[C@@H]3CCCCCC[C@@]3([N+](=O)[O-])[C@@H]21 | 1.6 |
| C[C@@H]1CNC[C@@H]2[C@@H](S)[C@H]3CCCCCC[C@]3([N+](=O)[O-])[C@H]21 | 0.0 |

## C15H21P (±0.3 kcal/mol)

| isomer | ΔH relative to the lowest isomer listed (kcal/mol) |
| --- | --- |
| C=C[C@@H](C[C@H](C=C)P(C)C)c1ccccc1 | 0.9 |
| C=C[C@H](C[C@H](C=C)P(C)C)c1ccccc1 | 0.0 |

## C5H6F4O (±0.2 kcal/mol)

| isomer | ΔH relative to the lowest isomer listed (kcal/mol) |
| --- | --- |
| FCCO/C=C\C(F)(F)F | 3.6 |
| FCCO/C=C/C(F)(F)F | 0.0 |

## C19H22FN3O (±1 kcal/mol)

| isomer | ΔH relative to the lowest isomer listed (kcal/mol) |
| --- | --- |
| CCc1cc([C@@](O)(F)n2cccc2)cc2nnc(C(C)(C)C)cc12 | 0.5 |
| C[C@@H](c1c(F)cccc1C(=O)Nc1ccnnc1)C1CCCCC1 | 0.0 |

## C10H12S (±0.2 kcal/mol)

| isomer | ΔH relative to the lowest isomer listed (kcal/mol) |
| --- | --- |
| S/C=C/CCc1ccccc1 | 1.0 |
| S/C=C\CCc1ccccc1 | 0.0 |